Torsional energies (calculated, isolated molecules, the rest relaxed at each angle, atoms numbered as in the SMILES, hydrogens last, ±0.4 kJ/mol):

CC(=O)O/N=C/C#N:

| C1-C2-O4-N5 angle (degrees) | torsional energy (kJ/mol) |
| --- | --- |
| 0 | 0 |
| 30 | 6 |
| 60 | 20 |
| 90 | 32 |
| 120 | 24 |
| 150 | 7 |
| 180 | 1 |
| 210 | 7 |
| 240 | 24 |
| 270 | 32 |
| 300 | 20 |
| 330 | 6 |

FC(F)(F)Cc1ccccc1:

| C2-C5-C6-C7 angle (degrees) | torsional energy (kJ/mol) |
| --- | --- |
| 0 | 9 |
| 30 | 8 |
| 60 | 3 |
| 90 | 0 |
| 120 | 3 |
| 150 | 8 |
| 180 | 9 |
| 210 | 8 |
| 240 | 3 |
| 270 | 0 |
| 300 | 3 |
| 330 | 8 |

C#CC[C@@H](C)F:

| C2-C3-C4-C5 angle (degrees) | torsional energy (kJ/mol) |
| --- | --- |
| 0 | 18 |
| 30 | 10 |
| 60 | 0 |
| 90 | 5 |
| 120 | 14 |
| 150 | 9 |
| 180 | 4 |
| 210 | 14 |
| 240 | 26 |
| 270 | 16 |
| 300 | 4 |
| 330 | 9 |

CC(C)(C)[C@H]1CC[C@@H](C)CC1:

| C1-C2-C5-C6 angle (degrees) | torsional energy (kJ/mol) |
| --- | --- |
| 0 | 29 |
| 30 | 7 |
| 60 | 2 |
| 90 | 17 |
| 120 | 28 |
| 150 | 6 |
| 180 | 2 |
| 210 | 18 |
| 240 | 28 |
| 270 | 6 |
| 300 | 2 |
| 330 | 17 |

O=c1ccoc(S)c1:

| O5-C6-S7-H11 angle (degrees) | torsional energy (kJ/mol) |
| --- | --- |
| 0 | 0 |
| 30 | 0 |
| 60 | 3 |
| 90 | 7 |
| 120 | 8 |
| 150 | 3 |
| 180 | 0 |
| 210 | 3 |
| 240 | 8 |
| 270 | 7 |
| 300 | 3 |
| 330 | 0 |